# Calculated heats of reaction (gas phase, 298.15 K, from a machine-learned potential, ±0.8 kcal/mol)

| reaction | reaction enthalpy (kcal/mol) |
| --- | --- |
| CC(=O)NCNC(=O)NCC(C)(C)C + ClCl ⇌ CC(=O)NCNC(=O)NC(Cl)C(C)(C)C + Cl | -31.5 |
| CC(=O)NCNC(=O)NCC(C)C + C ⇌ CC + CC(C)CNC(=O)NCNC=O | 9.2 |
| CC(=O)NCNC(=O)NCC(C)C + ClCl ⇌ CC(=O)NCNC(=O)NCC(C)CCl + Cl | -30.0 |